Vibrations of CC(=O)O/C=C/C=C/C=C/c1ccc(N)cc1, C14H15NO2 (computed, gas phase, harmonic)

Harmonic vibrations (cm^-1): 18, 30, 30, 44, 67, 94, 102, 106, 170, 174, 207, 218, 276, 285, 302, 364, 374, 384, 406, 422, 451, 493, 520, 569, 588, 597, 622, 653, 664, 730, 806, 814, 825, 838, 861, 868, 891, 928, 931, 951, 969, 972, 1010, 1017, 1030, 1071, 1090, 1129, 1146, 1172, 1177, 1198, 1230, 1249, 1262, 1283, 1311, 1316, 1324, 1328, 1337, 1360, 1383, 1410, 1471, 1480, 1487, 1556, 1622, 1643, 1654, 1667, 1678, 1701, 1816, 3067, 3136, 3140, 3142, 3147, 3155, 3167, 3171, 3174, 3184, 3185, 3194, 3228, 3568, 3671
Zero-point energy: 162.3 kcal/mol
Entropy at 298.15 K (vibrations below 60 cm^-1 counted as 60): 563.3 J/(mol K)
Rotational constants (GHz): 2.755, 0.091, 0.089